Geometry and vibrations, computed (gas phase, Å, at the energy minimum):

OC[C@H]1CC[C@H]1c1cccs1, C9H12OS:

23
OC[C@H]1CC[C@H]1c1cccs1 C9H12OS
C -0.148 1.480 1.248
H 1.618 -0.485 -1.593
H 2.565 0.250 0.532
C 1.230 2.031 0.820
C -1.425 -3.021 -0.645
H 0.769 -0.346 1.989
H 2.296 1.138 -1.716
H -0.505 1.725 2.245
H 1.856 2.299 1.669
C 1.592 0.644 0.237
H -1.548 -4.005 -1.064
H -2.397 0.046 0.242
C -2.352 -2.025 -0.543
H -3.370 -2.123 -0.883
C -1.821 -0.849 0.059
H 1.215 2.851 0.106
H -0.911 1.734 0.516
C 0.391 0.047 1.043
C 1.491 0.553 -1.273
H -0.419 0.467 -1.593
S 0.089 -2.534 -0.005
C -0.501 -0.966 0.407
O 0.285 1.089 -1.798

Frequencies (harmonic, cm-1): 41, 87, 119, 159, 193, 218, 274, 337, 390, 428, 479, 515, 577, 636, 694, 710, 744, 759, 771, 844, 860, 879, 890, 915, 959, 988, 988, 1007, 1058, 1081, 1094, 1104, 1144, 1168, 1203, 1232, 1246, 1264, 1269, 1277, 1295, 1353, 1374, 1386, 1406, 1422, 1477, 1486, 1500, 1505, 1573, 3021, 3050, 3062, 3073, 3080, 3086, 3127, 3143, 3211, 3226, 3255, 3801
Zero-point energy: 505 kJ/mol
Entropy at 298.15 K (vibrations below 60 cm^-1 counted as 60): 417.6 J/(mol K)
Rotational constants (GHz): 1.800, 0.690, 0.672

OC[C@H]1CC[C@@H]1c1ccncc1, C10H13NO:

25
OC[C@H]1CC[C@@H]1c1ccncc1 C10H13NO
H -3.135 -0.115 -0.025
C 1.568 1.315 0.264
H -0.635 0.846 -1.493
C -2.418 0.670 -0.256
N 3.733 0.461 0.872
C -0.532 -0.075 0.476
C 2.943 1.433 0.403
H 1.335 -1.838 1.418
C 1.759 -0.889 1.118
H 3.441 2.353 0.123
H -0.819 -1.046 0.879
H -2.922 1.492 -0.758
H -1.954 0.869 1.959
H 3.774 -1.459 1.599
C -1.166 0.073 -0.933
C 0.940 0.124 0.628
C -1.533 1.000 0.965
H -2.026 -2.949 -1.592
C 3.129 -0.676 1.220
H 0.999 2.149 -0.126
H -0.289 -1.489 -2.096
O -1.944 -2.170 -1.042
H -1.104 1.998 0.886
H -1.858 -0.919 -2.697
C -1.287 -1.157 -1.794

Frequencies (harmonic, cm-1): 29, 62, 95, 132, 188, 213, 250, 269, 336, 370, 386, 515, 552, 625, 634, 677, 752, 767, 794, 836, 885, 906, 927, 944, 972, 981, 998, 1003, 1010, 1051, 1089, 1094, 1119, 1138, 1153, 1192, 1223, 1236, 1244, 1250, 1260, 1264, 1271, 1279, 1308, 1347, 1386, 1413, 1449, 1454, 1490, 1510, 1519, 1533, 1607, 1648, 2998, 3039, 3054, 3065, 3076, 3086, 3124, 3140, 3167, 3168, 3187, 3190, 3864
Zero-point energy: 561 kJ/mol
Entropy at 298.15 K (vibrations below 60 cm^-1 counted as 60): 432.3 J/(mol K)
Rotational constants (GHz): 1.856, 0.558, 0.495